Electron affinities of radicals, computed (gas phase, 298.15 K, ±0.02 eV)

radical: anion | electron affinity (eV)
- CO[C]1CC(S)OC1=O: CO[C-]1CC(S)OC1=O | 1.561
- CO[C]1CC(OC(C)=O)OC1=O: CO[C-]1CC(OC(C)=O)OC1=O | 1.622
- COC1C[C](SC)C(=O)O1: COC1C[C-](SC)C(=O)O1 | 1.852
- COC1C[C](S)C(=O)O1: COC1C[C-](S)C(=O)O1 | 1.888
- [CH2]C(=O)OC1CC(OC)C(=O)O1: [CH2-]C(=O)OC1CC(OC)C(=O)O1 | 2.377
- COC1CC([S])C(=O)O1: COC1CC([S-])C(=O)O1 | 2.738
- COC1CC([S])OC1=O: COC1CC([S-])OC1=O | 2.887